Calculated acidities of CC(=O)CC=[N+]=[N-] (gas phase, 298.15 K, ±0.4 kcal/mol)

ion formed	atom	deprotonation enthalpy (kcal/mol)
CC(=O)[CH-]C=[N+]=[N-]	C	351.2
[CH2-]C(=O)CC=[N+]=[N-]	C	359.7